## Electron affinities of radicals (computed, gas phase, 298.15 K, ±0.5 kcal/mol)

radical	anion	electron affinity (kcal/mol)
CC(C)(C)c1ccc(N[O])nc1	CC(C)(C)c1ccc(N[O-])nc1	29.0
Cc1ccc(CC(O)C[NH])cc1	Cc1ccc(CC(O)C[NH-])cc1	32.6
CC(C)(C)c1ccc([N]O)nc1	CC(C)(C)c1ccc([N-]O)nc1	38.9
CS(=O)[CH]OCOCc1ccncc1	CS(=O)[CH-]OCOCc1ccncc1	42.0
CC#Cc1cccc([CH]C(N)=O)c1	CC#Cc1cccc([CH-]C(N)=O)c1	45.3
[CH2]S(=O)COCOCc1ccncc1	[CH2-]S(=O)COCOCc1ccncc1	48.3
C=CC(N)SC=C[CH]C#N	C=CC(N)SC=C[CH-]C#N	49.6
N#C[CH]NS(=O)(=O)CC(=O)O	N#C[CH-]NS(=O)(=O)CC(=O)O	52.0
[O]CCc1c[nH]nn1	[O-]CCc1c[nH]nn1	52.4
Cc1ccc(CC([O])CN)cc1	Cc1ccc(CC([O-])CN)cc1	55.3
[CH2]C(=O)Nc1ccccc1O	[CH2-]C(=O)Nc1ccccc1O	56.0
CC(=O)Nc1ccccc1[O]	CC(=O)Nc1ccccc1[O-]	57.5
CC(=O)[N]c1ccccc1O	CC(=O)[N-]c1ccccc1O	68.2
CC#Cc1cccc(CC([NH])=O)c1	CC#Cc1cccc(CC([NH-])=O)c1	70.2
N#CCNS(=O)(=O)[CH]C(=O)O	N#CCNS(=O)(=O)[CH-]C(=O)O	80.6
OCCC1=C[N]N=N1	OCCc1c[n-]nn1	83.9
[O]B(OC(F)F)C1CC(Cl)C1	[O-]B(OC(F)F)C1CC(Cl)C1	91.9
N#CC[N]S(=O)(=O)CC(=O)O	N#CC[N-]S(=O)(=O)CC(=O)O	100.1
N#CCNS(=O)(=O)CC([O])=O	N#CCNS(=O)(=O)CC(=O)[O-]	108.8